**Computed acidities (isolated molecules, 298.15 K, ±0.5 kcal/mol)**

**CCCC(=O)CS**

ion formed: atom, deprotonation enthalpy (kcal/mol)
CCCC(=O)C[S-]: S, 343.6
CCCC(=O)[CH-]S: C, 354.8
CC[CH-]C(=O)CS: C, 356.9

**CCCC(=O)C[N+](=O)[O-]**

CCCC(=O)[CH-][N+](=O)[O-]: C, 331.9
CC[CH-]C(=O)C[N+](=O)[O-]: C, 350.0

**COC(=O)CC(=O)CF**

COC(=O)[CH-]C(=O)CF: C, 337.6
COC(=O)CC(=O)[CH-]F: C, 358.4

**COC(=O)CC(=O)CN**

COC(=O)[CH-]C(=O)CN: C, 339.2
COC(=O)CC(=O)[CH-]N: C, 358.8
COC(=O)CC(=O)C[NH-]: N, 379.8

**COCC(=O)CC#N**

COCC(=O)[CH-]C#N: C, 335.9
CO[CH-]C(=O)CC#N: C, 351.1

**COCC(=O)CC(C)C**

COCC(=O)[CH-]C(C)C: C, 362.0
CO[CH-]C(=O)CC(C)C: C, 362.9

**COCC(=O)CCN**

COCC(=O)[CH-]CN: C, 361.3
CO[CH-]C(=O)CCN: C, 362.3
COCC(=O)CC[NH-]: N, 384.1

**COCC(=O)C[N+](=O)[O-]**

COCC(=O)[CH-][N+](=O)[O-]: C, 329.5
CO[CH-]C(=O)C[N+](=O)[O-]: C, 348.9